Conformers (computed, isolated molecules, atoms numbered as in the SMILES, hydrogens last, machine-learned potential, ±0.4 kJ/mol)

O=C(Oc1nnnn1CCCc1nnsn1)[C@H]1CC[C@@H]2CC[C@H]2C1

| conformer | shape | energy above the lowest (kJ/mol) |
| --- | --- | --- |
| 1 | O1-C2-O3-C4 4°; C2-O3-C4-N5 116°; N7-N8-C9-C10 -61°; N8-C9-C10-C11 -169°; C9-C10-C11-C12 77°; C2 on C17 equatorial; C21 on C20 equatorial; C22 on C23 equatorial | 0.00 |
| 2 | O1-C2-O3-C4 2°; C2-O3-C4-N5 117°; N7-N8-C9-C10 43°; N8-C9-C10-C11 60°; C9-C10-C11-C12 65°; C2 on C17 equatorial; C21 on C20 equatorial; C22 on C23 equatorial | 6.12 |
| 3 | O1-C2-O3-C4 1°; C2-O3-C4-N5 -102°; N7-N8-C9-C10 76°; N8-C9-C10-C11 -177°; C9-C10-C11-C12 -67°; C2 on C17 equatorial; C21 on C20 equatorial; C22 on C23 equatorial | 6.80 |
| 4 | O1-C2-O3-C4 -6°; C2-O3-C4-N5 -108°; N7-N8-C9-C10 70°; N8-C9-C10-C11 175°; C9-C10-C11-C12 -68°; C2 on C17 equatorial; C21 on C20 equatorial; C22 on C23 equatorial | 8.87 |
| 5 | O1-C2-O3-C4 -4°; C2-O3-C4-N5 -116°; N7-N8-C9-C10 -46°; N8-C9-C10-C11 -62°; C9-C10-C11-C12 -67°; C2 on C17 equatorial; C21 on C20 equatorial; C22 on C23 equatorial | 9.02 |

O=C(Oc1nnnn1CCCc1nnsn1)[C@H]1CC[C@@H]2CC[C@@H]2C1

| conformer | shape | energy above the lowest (kJ/mol) |
| --- | --- | --- |
| 1 | O1-C2-O3-C4 -7°; C2-O3-C4-N5 -107°; N7-N8-C9-C10 -88°; N8-C9-C10-C11 -63°; C9-C10-C11-C12 -66° | 0.00 |
| 2 | O1-C2-O3-C4 1°; C2-O3-C4-N5 111°; N7-N8-C9-C10 61°; N8-C9-C10-C11 62°; C9-C10-C11-C12 67° | 3.89 |
| 3 | O1-C2-O3-C4 -2°; C2-O3-C4-N5 -102°; N7-N8-C9-C10 83°; N8-C9-C10-C11 -55°; C9-C10-C11-C12 -60° | 12.03 |
| 4 | O1-C2-O3-C4 -5°; C2-O3-C4-N5 -120°; N7-N8-C9-C10 -127°; N8-C9-C10-C11 56°; C9-C10-C11-C12 -177° | 14.51 |

O=C(Oc1nnno1)[C@H]1CCCCO1

| conformer | shape | energy above the lowest (kJ/mol) |
| --- | --- | --- |
| 1 | O1-C2-O3-C4 156°; C2-O3-C4-N5 -43°; O1-C2-C9-C10 18°; C2 on C9 equatorial | 0.00 |
| 2 | O1-C2-O3-C4 155°; C2-O3-C4-N5 -47°; O1-C2-C9-C10 18°; C2 on C9 axial | 2.51 |
| 3 | O1-C2-O3-C4 3°; C2-O3-C4-N5 99°; O1-C2-C9-C10 -118°; C2 on C9 axial | 3.41 |
| 4 | O1-C2-O3-C4 2°; C2-O3-C4-N5 -108°; O1-C2-C9-C10 -110°; C2 on C9 equatorial | 4.76 |

O=C(Oc1nnno1)n1ncnc1CNC(F)(F)F

| conformer | shape | energy above the lowest (kJ/mol) |
| --- | --- | --- |
| 1 | O1-C2-O3-C4 1°; C2-O3-C4-N5 -103°; O1-C2-N9-N10 180°; N12-C13-C14-N15 -117°; C13-C14-N15-C16 59°; hydrogen bond N15-H···O1 2.21 Å | 0.00 |
| 2 | O1-C2-O3-C4 1°; C2-O3-C4-N5 -104°; O1-C2-N9-N10 177°; N12-C13-C14-N15 16°; C13-C14-N15-C16 91° | 1.46 |
| 3 | O1-C2-O3-C4 3°; C2-O3-C4-N5 -107°; O1-C2-N9-N10 -176°; N12-C13-C14-N15 -12°; C13-C14-N15-C16 -95° | 1.53 |
| 4 | O1-C2-O3-C4 3°; C2-O3-C4-N5 -109°; O1-C2-N9-N10 -177°; N12-C13-C14-N15 -10°; C13-C14-N15-C16 154° | 1.90 |
| 5 | O1-C2-O3-C4 -2°; C2-O3-C4-N5 107°; O1-C2-N9-N10 179°; N12-C13-C14-N15 -115°; C13-C14-N15-C16 145°; hydrogen bond N15-H···O1 2.21 Å | 3.13 |

O=C(Oc1nnns1)c1cc2cnccc2nn1

| conformer | shape | energy above the lowest (kJ/mol) |
| --- | --- | --- |
| 1 | O1-C2-O3-C4 0°; C2-O3-C4-N5 -179°; O1-C2-C9-C10 -1° | 0.00 |
| 2 | O1-C2-O3-C4 0°; C2-O3-C4-N5 180°; O1-C2-C9-C10 -179° | 0.61 |

O=C(Oc1nnon1)[C@H]1C[C@H](O[C@H](F)c2cccnc2)CCS1

| conformer | shape | energy above the lowest (kJ/mol) |
| --- | --- | --- |
| 1 | O1-C2-O3-C4 -9°; C2-O3-C4-N5 -68°; O1-C2-C9-C10 -33°; C10-C11-O12-C13 136°; C11-O12-C13-F14 -71°; C2 on C9 axial; O12 on C11 equatorial | 0.00 |
| 2 | O1-C2-O3-C4 4°; C2-O3-C4-N5 74°; O1-C2-C9-C10 -12°; C10-C11-O12-C13 71°; C11-O12-C13-F14 -82°; C2 on C9 equatorial; O12 on C11 axial | 1.90 |
| 3 | O1-C2-O3-C4 12°; C2-O3-C4-N5 74°; O1-C2-C9-C10 -96°; C10-C11-O12-C13 95°; C11-O12-C13-F14 65°; C2 on C9 equatorial; O12 on C11 axial | 1.98 |
| 4 | O1-C2-O3-C4 -8°; C2-O3-C4-N5 -70°; O1-C2-C9-C10 -32°; C10-C11-O12-C13 144°; C11-O12-C13-F14 -156°; C2 on C9 axial; O12 on C11 equatorial | 9.93 |
| 5 | O1-C2-O3-C4 -3°; C2-O3-C4-N5 -85°; O1-C2-C9-C10 -124°; C10-C11-O12-C13 67°; C11-O12-C13-F14 37°; C2 on C9 equatorial; O12 on C11 axial | 10.02 |